## Heats of reaction, computed (gas phase, 298.15 K, ±3 kJ/mol)

| reaction | type | ΔH (kJ/mol) | Gibbs energy of reaction (kJ/mol) | log10 K |
| --- | --- | --- | --- | --- |
| NC(=O)COC(=O)CCc1ccccc1 + water (O) ⇌ ammonia (N) + O=C(O)COC(=O)CCc1ccccc1 | hydrolysis of the C(=O)-N bond | 16 | 17 | -2.9 |
| NC(=O)COC(=O)CON=O + water (O) ⇌ ammonia (N) + O=NOCC(=O)OCC(=O)O | hydrolysis of the C(=O)-N bond | 9 | 11 | -1.9 |
| NC(=O)COC(=O)CS + water (O) ⇌ ammonia (N) + O=C(O)COC(=O)CS | hydrolysis of the C(=O)-N bond | 14 | 14 | -2.5 |